Computed enthalpies of homolysis (isolated molecules, 298.15 K, ±0.6 kcal/mol)

NC(=O)CNc1cccc(S)c1

bond  radicals formed                              enthalpy of homolysis (kcal/mol)
C-N   [CH2]C(N)=O + [NH]c1cccc(S)c1                72.0
C-C   N[C]=O + [CH2]Nc1cccc(S)c1                   80.2
S-H   NC(=O)CNc1cccc([S])c1 + hydrogen atom, [H]   80.9
C-H   NC(=O)[CH]Nc1cccc(S)c1 + hydrogen atom, [H]  86.5
C-S   NC(=O)CNc1c[c]ccc1 + sulfanyl radical, [SH]  88.0
N-H   NC(=O)C[N]c1cccc(S)c1 + hydrogen atom, [H]   88.1
C-N   [NH]CC(N)=O + Sc1c[c]ccc1                    100.4
C-N   amino radical, [NH2] + O=[C]CNc1cccc(S)c1    101.9
C-H   NC(=O)CNc1c[c]cc(S)c1 + hydrogen atom, [H]   112.7
C-H   NC(=O)CNc1[c]c(S)ccc1 + hydrogen atom, [H]   113.3
C-H   NC(=O)CNc1[c]ccc(S)c1 + hydrogen atom, [H]   113.9
C-H   NC(=O)CNc1cc[c]c(S)c1 + hydrogen atom, [H]   114.1
N-H   [NH]C(=O)CNc1cccc(S)c1 + hydrogen atom, [H]  114.4

NC(=O)CNc1cccc([N+](=O)[O-])c1

bond  radicals formed                                         enthalpy of homolysis (kcal/mol)
C-N   [CH2]C(N)=O + [NH]c1cccc([N+](=O)[O-])c1                73.2
C-N   NC(=O)CNc1c[c]ccc1 + O=[N+][O-]                         73.6
C-C   N[C]=O + [CH2]Nc1cccc([N+](=O)[O-])c1                   79.8
C-H   NC(=O)[CH]Nc1cccc([N+](=O)[O-])c1 + hydrogen atom, [H]  81.0
N-H   NC(=O)C[N]c1cccc([N+](=O)[O-])c1 + hydrogen atom, [H]   89.5
C-N   [NH]CC(N)=O + O=[N+]([O-])c1c[c]ccc1                    101.0
C-N   amino radical, [NH2] + O=[C]CNc1cccc([N+](=O)[O-])c1    101.5
C-H   NC(=O)CNc1c[c]cc([N+](=O)[O-])c1 + hydrogen atom, [H]   113.0
N-H   [NH]C(=O)CNc1cccc([N+](=O)[O-])c1 + hydrogen atom, [H]  113.0
C-H   NC(=O)CNc1[c]ccc([N+](=O)[O-])c1 + hydrogen atom, [H]   113.9
C-H   NC(=O)CNc1[c]c([N+](=O)[O-])ccc1 + hydrogen atom, [H]   115.2
C-H   NC(=O)CNc1cc[c]c([N+](=O)[O-])c1 + hydrogen atom, [H]   116.3

NC(=O)c1cccc(NCC(F)(F)F)c1

bond  radicals formed                                     enthalpy of homolysis (kcal/mol)
C-N   [NH]c1cccc(C(N)=O)c1 + [CH2]C(F)(F)F                74.4
N-H   NC(=O)c1cccc([N]CC(F)(F)F)c1 + hydrogen atom, [H]   88.5
C-C   [CH2]Nc1cccc(C(N)=O)c1 + F[C](F)F                   89.8
C-H   NC(=O)c1cccc(N[CH]C(F)(F)F)c1 + hydrogen atom, [H]  90.6
C-N   amino radical, [NH2] + O=[C]c1cccc(NCC(F)(F)F)c1    98.4
C-C   N[C]=O + FC(F)(F)CNc1c[c]ccc1                       101.1
C-N   NC(=O)c1c[c]ccc1 + [NH]CC(F)(F)F                    101.5
N-H   [NH]C(=O)c1cccc(NCC(F)(F)F)c1 + hydrogen atom, [H]  110.6
C-H   NC(=O)c1[c]c(NCC(F)(F)F)ccc1 + hydrogen atom, [H]   111.4
C-H   NC(=O)c1[c]ccc(NCC(F)(F)F)c1 + hydrogen atom, [H]   112.1
C-H   NC(=O)c1cc[c]c(NCC(F)(F)F)c1 + hydrogen atom, [H]   112.5
C-H   NC(=O)c1c[c]cc(NCC(F)(F)F)c1 + hydrogen atom, [H]   112.8
C-F   NC(=O)c1cccc(NC[C](F)F)c1 + fluorine atom, [F]      127.3

NC(=O)c1cccc(NCC=O)c1

bond  radicals formed                                  enthalpy of homolysis (kcal/mol)
C-N   [NH]c1cccc(C(N)=O)c1 + [CH2]C=O                  67.8
C-H   NC(=O)c1cccc(N[CH]C=O)c1 + hydrogen atom, [H]    74.9
C-C   [CH2]Nc1cccc(C(N)=O)c1 + formyl radical, [CH]=O  75.5
C-H   NC(=O)c1cccc(NC[C]=O)c1 + hydrogen atom, [H]     90.7
N-H   NC(=O)c1cccc([N]CC=O)c1 + hydrogen atom, [H]     91.3
C-N   amino radical, [NH2] + O=[C]c1cccc(NCC=O)c1      98.2
C-C   N[C]=O + O=CCNc1c[c]ccc1                         101.2
C-N   NC(=O)c1c[c]ccc1 + [NH]CC=O                      102.4
N-H   [NH]C(=O)c1cccc(NCC=O)c1 + hydrogen atom, [H]    110.5
C-H   NC(=O)c1[c]ccc(NCC=O)c1 + hydrogen atom, [H]     112.0
C-H   NC(=O)c1[c]c(NCC=O)ccc1 + hydrogen atom, [H]     112.3
C-H   NC(=O)c1c[c]cc(NCC=O)c1 + hydrogen atom, [H]     112.7
C-H   NC(=O)c1cc[c]c(NCC=O)c1 + hydrogen atom, [H]     113.6

NC(=O)c1cccc(NCCO)c1

bond  radicals formed                                   enthalpy of homolysis (kcal/mol)
C-N   [NH]c1cccc(C(N)=O)c1 + [CH2]CO                    75.4
C-C   [CH2]Nc1cccc(C(N)=O)c1 + [CH2]O                   79.1
N-H   NC(=O)c1cccc([N]CCO)c1 + hydrogen atom, [H]       88.1
C-H   NC(=O)c1cccc(N[CH]CO)c1 + hydrogen atom, [H]      90.3
C-H   NC(=O)c1cccc(NC[CH]O)c1 + hydrogen atom, [H]      94.1
C-O   [CH2]CNc1cccc(C(N)=O)c1 + hydroxyl radical, [OH]  95.6
C-N   amino radical, [NH2] + O=[C]c1cccc(NCCO)c1        97.9
C-N   NC(=O)c1c[c]ccc1 + [NH]CCO                        100.8
C-C   N[C]=O + OCCNc1c[c]ccc1                           101.1
O-H   NC(=O)c1cccc(NCC[O])c1 + hydrogen atom, [H]       105.2
N-H   [NH]C(=O)c1cccc(NCCO)c1 + hydrogen atom, [H]      110.7
C-H   NC(=O)c1[c]c(NCCO)ccc1 + hydrogen atom, [H]       111.6
C-H   NC(=O)c1[c]ccc(NCCO)c1 + hydrogen atom, [H]       111.9
C-H   NC(=O)c1c[c]cc(NCCO)c1 + hydrogen atom, [H]       112.6
C-H   NC(=O)c1cc[c]c(NCCO)c1 + hydrogen atom, [H]       113.0

NC(=O)c1cccc(NCCl)c1

bond  radicals formed                               enthalpy of homolysis (kcal/mol)
C-N   [NH]c1cccc(C(N)=O)c1 + [CH2]Cl                75.3
C-Cl  [CH2]Nc1cccc(C(N)=O)c1 + chlorine atom, [Cl]  78.4
N-H   NC(=O)c1cccc([N]CCl)c1 + hydrogen atom, [H]   92.5
C-H   NC(=O)c1cccc(N[CH]Cl)c1 + hydrogen atom, [H]  94.9
C-N   amino radical, [NH2] + O=[C]c1cccc(NCCl)c1    98.5
C-C   N[C]=O + ClCNc1c[c]ccc1                       100.9
C-N   NC(=O)c1c[c]ccc1 + [NH]CCl                    103.4
N-H   [NH]C(=O)c1cccc(NCCl)c1 + hydrogen atom, [H]  110.7
C-H   NC(=O)c1[c]c(NCCl)ccc1 + hydrogen atom, [H]   111.3
C-H   NC(=O)c1[c]ccc(NCCl)c1 + hydrogen atom, [H]   111.9
C-H   NC(=O)c1c[c]cc(NCCl)c1 + hydrogen atom, [H]   112.9
C-H   NC(=O)c1cc[c]c(NCCl)c1 + hydrogen atom, [H]   113.1

NC(=O)c1cccc(NCF)c1

bond  radicals formed                              enthalpy of homolysis (kcal/mol)
C-N   [NH]c1cccc(C(N)=O)c1 + [CH2]F                81.2
N-H   NC(=O)c1cccc([N]CF)c1 + hydrogen atom, [H]   93.0
C-N   amino radical, [NH2] + O=[C]c1cccc(NCF)c1    98.4
C-H   NC(=O)c1cccc(N[CH]F)c1 + hydrogen atom, [H]  98.8
C-C   N[C]=O + FCNc1c[c]ccc1                       100.8
C-N   NC(=O)c1c[c]ccc1 + [NH]CF                    102.6
C-F   [CH2]Nc1cccc(C(N)=O)c1 + fluorine atom, [F]  109.1
N-H   [NH]C(=O)c1cccc(NCF)c1 + hydrogen atom, [H]  110.6
C-H   NC(=O)c1[c]c(NCF)ccc1 + hydrogen atom, [H]   111.7
C-H   NC(=O)c1[c]ccc(NCF)c1 + hydrogen atom, [H]   111.9
C-H   NC(=O)c1c[c]cc(NCF)c1 + hydrogen atom, [H]   112.8
C-H   NC(=O)c1cc[c]c(NCF)c1 + hydrogen atom, [H]   113.1

NC(=O)c1cccc(NCO)c1

bond  radicals formed                                  enthalpy of homolysis (kcal/mol)
C-N   [NH]c1cccc(C(N)=O)c1 + [CH2]O                    75.7
C-O   [CH2]Nc1cccc(C(N)=O)c1 + hydroxyl radical, [OH]  90.1
N-H   NC(=O)c1cccc([N]CO)c1 + hydrogen atom, [H]       90.8
C-H   NC(=O)c1cccc(N[CH]O)c1 + hydrogen atom, [H]      94.4
C-N   amino radical, [NH2] + O=[C]c1cccc(NCO)c1        98.6
C-C   N[C]=O + OCNc1c[c]ccc1                           101.2
C-N   NC(=O)c1c[c]ccc1 + [NH]CO                        102.1
O-H   NC(=O)c1cccc(NC[O])c1 + hydrogen atom, [H]       106.9
N-H   [NH]C(=O)c1cccc(NCO)c1 + hydrogen atom, [H]      110.9
C-H   NC(=O)c1[c]ccc(NCO)c1 + hydrogen atom, [H]       112.1
C-H   NC(=O)c1cc[c]c(NCO)c1 + hydrogen atom, [H]       112.6
C-H   NC(=O)c1c[c]cc(NCO)c1 + hydrogen atom, [H]       112.7
C-H   NC(=O)c1[c]c(NCO)ccc1 + hydrogen atom, [H]       112.8